## Heats of reaction, calculated (gas phase, 298.15 K, machine-learned potential, ±0.03 eV)

reaction: type; heat of reaction (eV); Gibbs energy of reaction (eV); log10 K
- NCF + O=C(O)NCCO = O=C(NCF)NCCO + O: reverse of the hydrolysis of the C(=O)-N bond; 0.002; 0.064; -1.1
- C=CNC(=O)NCF + O = O=C(NCF)NCCO: reverse of the loss of water; -0.309; 0.209; -3.5
- O=C(NCF)NCC(O)Cl + Cl = O=C(NCF)NCCO + ClCl: reverse of the chlorination of a saturated carbon; 1.558; 1.504; -25.4
- O=CCNC(=O)NCF + [H][H] = O=C(NCF)NCCO: reverse of the loss of hydrogen from the alcohol; -0.789; -0.374; 6.3
- NC1(Cl)COC1(O)OCF + Cl = NC1COC1(O)OCF + ClCl: reverse of the chlorination of a saturated carbon; 1.303; 1.264; -21.4
- NC1COC1(O)OC(F)Cl + Cl = NC1COC1(O)OCF + ClCl: reverse of the chlorination of a saturated carbon; 1.230; 1.208; -20.4
- NC1=C(OCF)OC1 + O = NC1COC1(O)OCF: reverse of the loss of water; -1.388; -0.870; 14.7
- CC(O)CSCC(F)(F)F = C=CCSCC(F)(F)F + O: reverse of the addition of water to the C=C bond; 0.534; 0.041; -0.7
- C=CCSCC + FC(F)F = C=CCSCC(F)(F)F + C: reverse of the exchange of groups with methane; -0.344; -0.250; 4.2
- C=CCSC(Cl)C(F)(F)F + Cl = C=CCSCC(F)(F)F + ClCl: reverse of the chlorination of a saturated carbon; 0.965; 0.935; -15.8
- CC(Br)CSCC(F)(F)F = C=CCSCC(F)(F)F + Br: reverse of the addition of hydrogen bromide to the C=C bond; 0.750; 0.281; -4.8